**Ring cut from germanium, Ge65H84, heated, 1.5 ps at each temperature, computed**

| temperature (K) | bonds left from before heating | pieces | outcome |
| --- | --- | --- | --- |
| 300 | 100% | 1 | holds its shape |
| 700 | 100% | 1 | holds its shape |
| 1100 | 100% | 1 | holds its shape |
| 1600 | 100% | 1 | holds its shape |
| 2200 | 98% | 2 | loses a piece |

Pieces at the end of 2200 K: Ge65H82 and H2